Computed reaction enthalpies from bond strengths (gas phase, 298.15 K, bond dissociation enthalpies in kJ/mol, from a machine-learned potential, ±2 kJ/mol):

C#CCOC(=O)C(C)N + chlorine, ClCl -> C#CCOC(=O)C(C)(N)Cl + hydrogen chloride, Cl
Broken: C-H in C#CCOC(=O)C(C)N 329.1, Cl-Cl in chlorine, ClCl 242.0
Formed: C-Cl in C#CCOC(=O)C(C)(N)Cl 277.4, H-Cl in hydrogen chloride, Cl 431.1
ΔH = 571.1 - 708.5 = -137.4 kJ/mol